Calculated deprotonation enthalpies of N#CC1CN=NN1 (isolated molecules, 298.15 K, from a machine-learned potential, ±0.019 eV)

ion formed,atom,deprotonation enthalpy (eV)
N#CC1CN=N[N-]1,N,14.903
N#C[C-]1CN=NN1,C,15.593